# Tautomeric equilibria (computed, gas phase, 298.15 K, from a machine-learned potential, ±0.016 eV)

| tautomer A | tautomer B | ΔH (A to B) (eV) | ΔG (A to B) (eV) | B at equilibrium (%) |
| --- | --- | --- | --- | --- |
| N=CCC=C(O)O | N=CCCC(=O)O | -0.932 | -0.959 | >99 |
| NC=CC=C(O)O | N=CCCC(=O)O | -0.849 | -0.887 | >99 |
| NC=CCC(=O)O | N=CCCC(=O)O | -0.055 | -0.065 | 93 |
| C=C(O)ON=CCCO | CC(=O)ON=CCCO | -1.063 | -1.085 | >99 |
| C=C(O)OC1CN1CF | CC(=O)OC1CN1CF | -1.125 | -1.151 | >99 |
| CSc1cnc(=N)[nH]c1 | CSc1cnc(N)nc1 | -0.736 | -0.731 | >99 |
| O=C(C=CO)OCBr | O=CCC(=O)OCBr | 0.164 | 0.101 | 2 |
| O=CC=C(O)OCBr | O=CCC(=O)OCBr | -0.295 | -0.372 | >99 |
| N=C(O)c1ncno1 | NC(=O)c1ncno1 | -0.536 | -0.552 | >99 |